## Reaction enthalpies from bond strengths (calculated, gas phase, 298.15 K, bond dissociation enthalpies in kJ/mol, machine-learned potential, ±2 kJ/mol)

CCC(C)(O)OC + water (O) → methanol (CO) + CCC(O)OC
Broken: C-C in CCC(C)(O)OC 369.7, O-H in water (O) 496.4
Formed: C-O in methanol (CO) 384.1, C-H in CCC(O)OC 404.4
ΔH = 866.1 - 788.5 = 77.6 kJ/mol

CCCC(O)(Br)OC + methane (C) → methanol (CO) + CCCC(Br)OC
Broken: O-C in CCCC(O)(Br)OC 412.7, C-H in methane (C) 438.0
Formed: O-C in methanol (CO) 384.1, C-H in CCCC(Br)OC 400.9
ΔH = 850.7 - 785.0 = 65.7 kJ/mol

CCCC(O)(CN)OC + hydrogen chloride (Cl) → chloromethane (CCl) + CCCC(O)(O)CN
Broken: C-O in CCCC(O)(CN)OC 355.0, Cl-H in hydrogen chloride (Cl) 431.1
Formed: C-Cl in chloromethane (CCl) 349.7, O-H in CCCC(O)(O)CN 455.4
ΔH = 786.1 - 805.1 = -19.0 kJ/mol

COC(=O)C(C)(O)OC + hydrogen fluoride (F) → COC(C)(O)F + methyl formate (COC=O)
Broken: C-C in COC(=O)C(C)(O)OC 370.7, F-H in hydrogen fluoride (F) 570.3
Formed: C-F in COC(C)(O)F 515.2, C-H in methyl formate (COC=O) 415.9
ΔH = 941.0 - 931.1 = 9.9 kJ/mol